## Conformers, calculated (isolated molecules, atoms numbered as in the SMILES, hydrogens last, from a machine-learned potential, ±0.4 kJ/mol)

### COC(=O)c1ncc(OC)cn1

conformer: shape, ΔE (kJ/mol)
1: C1-O2-C3-O4 0°; O2-C3-C5-N6 -1°; C7-C8-O9-C10 -180°, 0.0
2: C1-O2-C3-O4 0°; O2-C3-C5-N6 1°; C7-C8-O9-C10 0°, 0.1
3: C1-O2-C3-O4 174°; O2-C3-C5-N6 -64°; C7-C8-O9-C10 -178°, 27.4

### COc1cnc(C(=O)O)nc1

1: C1-O2-C3-C4 0°; N5-C6-C7-O8 0°; C6-C7-O9-H16 0°; hydrogen bond O9-H···N10 1.98 Å, 0.0
2: C1-O2-C3-C4 180°; N5-C6-C7-O8 0°; C6-C7-O9-H16 0°; hydrogen bond O9-H···N10 1.99 Å, 0.4
3: C1-O2-C3-C4 180°; N5-C6-C7-O8 -1°; C6-C7-O9-H16 -180°, 10.2
4: C1-O2-C3-C4 -180°; N5-C6-C7-O8 180°; C6-C7-O9-H16 -180°, 10.3

17
COc1cnc(C(=O)O)nc1 conformer 1, 0.0 kJ/mol
C 0.7888 -0.0615 -3.0641
O 0.5079 0.9020 -2.0568
C 0.2042 0.4294 -0.8346
C 0.1403 -0.9120 -0.4643
N -0.1711 -1.2814 0.7798
C -0.4162 -0.3110 1.6446
C -0.7682 -0.6933 3.0650
O -0.8353 -1.8213 3.4534
O -0.9980 0.3656 3.8539
N -0.3836 1.0040 1.3910
C -0.0744 1.3711 0.1571
H -0.0746 -0.7039 -3.2389
H 1.6522 -0.6687 -2.7914
H 1.0095 0.5058 -3.9606
H 0.3377 -1.7098 -1.1661
H -0.8776 1.1571 3.3049
H -0.0415 2.4277 -0.0729

17
COc1cnc(C(=O)O)nc1 conformer 2, 0.4 kJ/mol
C 2.8570 -1.1536 0.3279
O 2.2300 0.0558 0.7329
C 0.9359 0.2051 0.3988
C 0.3089 1.3933 0.7955
N -0.9578 1.6522 0.5226
C -1.6153 0.7111 -0.1580
C -3.0682 0.9661 -0.4917
O -3.6548 1.9618 -0.1878
O -3.6394 -0.0416 -1.1660
N -1.1199 -0.4462 -0.5791
C 0.1624 -0.7090 -0.3032
H 3.8808 -1.0882 0.6766
H 2.3679 -2.0154 0.7831
H 2.8446 -1.2525 -0.7580
H 0.8729 2.1349 1.3472
H -2.9554 -0.7192 -1.2886
H 0.5506 -1.6545 -0.6522

17
COc1cnc(C(=O)O)nc1 conformer 3, 10.2 kJ/mol
C -2.1085 -1.9877 1.3780
O -2.0495 -1.3099 0.1310
C -0.9655 -0.5417 -0.0859
C -0.8947 0.1291 -1.3112
N 0.1233 0.9086 -1.6293
C 1.0899 1.0237 -0.7113
C 2.2382 1.9158 -1.0930
O 2.3225 2.4913 -2.1429
O 3.1652 2.0001 -0.1250
N 1.1254 0.4371 0.4766
C 0.0930 -0.3504 0.7934
H -1.2691 -2.6750 1.4866
H -3.0381 -2.5443 1.3690
H -2.1126 -1.2785 2.2062
H -1.6940 0.0147 -2.0322
H 3.8443 2.5907 -0.4741
H 0.1302 -0.8237 1.7640

17
COc1cnc(C(=O)O)nc1 conformer 4, 10.3 kJ/mol
C 0.0689 -0.2618 -3.2313
O 0.7834 0.4572 -2.2358
C 0.4023 0.2596 -0.9595
C 1.0898 0.9677 0.0286
N 0.8002 0.8431 1.3138
C -0.1913 -0.0008 1.6186
C -0.5445 -0.1755 3.0699
O -1.4172 -0.8967 3.4687
O 0.2309 0.5666 3.8768
N -0.9106 -0.7161 0.7648
C -0.6150 -0.5867 -0.5296
H -0.9858 0.0147 -3.2285
H 0.1681 -1.3373 -3.0815
H 0.5173 0.0172 -4.1776
H 1.8875 1.6439 -0.2508
H -0.0760 0.3764 4.7720
H -1.2078 -1.1715 -1.2185

### COc1cnc(C(C)C)nc1

1: C1-O2-C3-C4 180°; N5-C6-C7-C8 62°, 0.0
2: C1-O2-C3-C4 1°; N5-C6-C7-C8 61°, 0.6
3: C1-O2-C3-C4 81°; N5-C6-C7-C8 64°, 11.3

### COc1cnc(Cc2ccccc2)nc1

1: C1-O2-C3-C4 0°; N5-C6-C7-C8 92°; C6-C7-C8-C9 -93°, 0.0
2: C1-O2-C3-C4 179°; N5-C6-C7-C8 82°; C6-C7-C8-C9 -77°, 0.2
3: C1-O2-C3-C4 -1°; N5-C6-C7-C8 -93°; C6-C7-C8-C9 72°, 0.4
4: C1-O2-C3-C4 79°; N5-C6-C7-C8 -88°; C6-C7-C8-C9 85°, 10.9